## Calculated proton affinities (isolated molecules, 298.15 K, from a machine-learned potential, ±2 kJ/mol)

### COc1ccc(CC(F)C(F)(F)F)cc1

ion formed: atom; proton affinity (kJ/mol)
C[OH+]c1ccc(CC(F)C(F)(F)F)cc1: O; 780

### COc1ccc(CC(F)C2CO2)cc1

COc1ccc(CC(F)C2C[OH+]2)cc1: O; 833
C[OH+]c1ccc(CC(F)C2CO2)cc1: O; 797

### CP(C)C(F)C[Si](C)(C)C

C[PH+](C)C(F)C[Si](C)(C)C: P; 942

### CP(C)CC(F)[SiH3]

C[PH+](C)CC(F)[SiH3]: P; 956